Calculated geometry and vibrations (isolated molecules, Å, at the energy minimum)

**C[C@H](C(=O)N[C@H]1CCNC1)C(C)(C)n1ncnn1, C11H20N6O**

38
C[C@H](C(=O)N[C@H]1CCNC1)C(C)(C)n1ncnn1 C11H20N6O
C 0.81 1.98 1.16
C -0.15 0.93 0.62
C 0.41 0.36 -0.68
O 0.65 1.05 -1.66
N 0.62 -0.98 -0.68
C 1.26 -1.65 -1.80
C 2.80 -1.56 -1.72
C 3.22 -2.80 -0.91
N 1.94 -3.45 -0.56
C 1.03 -3.14 -1.66
C -1.59 1.46 0.40
C -2.47 0.39 -0.23
C -1.64 2.75 -0.41
N -2.12 1.73 1.75
N -2.27 0.77 2.66
C -2.74 1.45 3.69
N -2.89 2.76 3.43
N -2.48 2.92 2.18
H 1.75 1.52 1.46
H 0.38 2.48 2.03
H 1.02 2.73 0.40
H -0.24 0.11 1.34
H 0.58 -1.49 0.19
H 0.87 -1.22 -2.71
H 3.10 -0.62 -1.26
H 3.22 -1.59 -2.72
H 3.85 -3.45 -1.52
H 3.76 -2.55 -0.00
H 2.05 -4.44 -0.41
H 1.30 -3.64 -2.60
H 0.00 -3.39 -1.40
H -2.13 0.20 -1.25
H -2.44 -0.53 0.34
H -3.50 0.74 -0.27
H -1.11 3.56 0.08
H -1.18 2.56 -1.37
H -2.68 3.05 -0.55
H -2.99 1.00 4.63

Frequencies (harmonic, cm-1): 18, 36, 39, 44, 51, 87, 105, 132, 170, 215, 224, 242, 255, 267, 280, 287, 299, 333, 353, 381, 422, 436, 489, 534, 549, 612, 636, 703, 718, 734, 764, 792, 806, 820, 860, 896, 905, 923, 946, 956, 964, 966, 1008, 1022, 1025, 1040, 1040, 1057, 1088, 1106, 1113, 1124, 1152, 1162, 1177, 1202, 1214, 1220, 1232, 1247, 1254, 1270, 1283, 1289, 1305, 1320, 1328, 1354, 1362, 1369, 1395, 1409, 1411, 1416, 1432, 1442, 1486, 1489, 1493, 1496, 1501, 1508, 1511, 1516, 1526, 1538, 1543, 1728, 2977, 3008, 3046, 3048, 3058, 3066, 3078, 3093, 3101, 3118, 3130, 3131, 3135, 3140, 3141, 3149, 3167, 3293, 3559, 3616
Zero-point energy: 205.1 kcal/mol
Entropy at 298.15 K (vibrations below 60 cm^-1 counted as 60): 569.7 J/(mol K)
Rotational constants (GHz): 0.956, 0.205, 0.194

**C[C@H](C(=O)N[C@@H]1CCNC1)C(C)(C)n1ncnn1, C11H20N6O**

38
C[C@H](C(=O)N[C@@H]1CCNC1)C(C)(C)n1ncnn1 C11H20N6O
C 0.06 3.26 0.81
C 0.19 1.91 0.13
C -0.73 0.91 0.83
O -0.87 0.90 2.04
N -1.39 0.06 0.01
C -2.19 -1.04 0.55
C -1.32 -2.24 0.97
C -1.35 -3.19 -0.24
N -2.02 -2.41 -1.29
C -3.03 -1.62 -0.57
C 1.65 1.38 0.11
C 2.23 1.16 1.49
C 2.55 2.30 -0.71
N 1.61 0.08 -0.61
N 1.17 -0.03 -1.85
C 1.28 -1.33 -2.06
N 1.77 -1.99 -0.99
N 1.97 -1.07 -0.07
H 0.31 3.19 1.86
H -0.98 3.60 0.75
H 0.68 4.01 0.33
H -0.12 1.99 -0.91
H -1.11 -0.02 -0.95
H -2.77 -0.64 1.38
H -1.73 -2.71 1.86
H -0.31 -1.91 1.22
H -1.92 -4.09 0.02
H -0.36 -3.49 -0.56
H -2.43 -3.00 -1.99
H -3.83 -2.23 -0.14
H -3.47 -0.86 -1.21
H 2.30 2.12 1.99
H 3.23 0.73 1.41
H 1.61 0.50 2.09
H 2.13 2.48 -1.70
H 3.53 1.85 -0.82
H 2.67 3.25 -0.20
H 1.00 -1.81 -2.98

Frequencies (harmonic, cm-1): 29, 48, 62, 77, 98, 104, 122, 149, 191, 208, 215, 221, 255, 262, 287, 303, 316, 322, 356, 391, 423, 467, 480, 493, 573, 617, 647, 706, 716, 729, 736, 776, 816, 836, 872, 894, 901, 926, 946, 957, 962, 963, 1005, 1018, 1022, 1038, 1040, 1054, 1094, 1108, 1116, 1124, 1151, 1162, 1186, 1197, 1213, 1221, 1230, 1248, 1255, 1268, 1286, 1291, 1298, 1321, 1329, 1356, 1363, 1364, 1395, 1406, 1409, 1414, 1436, 1440, 1484, 1488, 1492, 1497, 1498, 1512, 1514, 1515, 1518, 1535, 1546, 1730, 2973, 2993, 3051, 3058, 3061, 3066, 3079, 3099, 3109, 3127, 3129, 3132, 3135, 3142, 3149, 3154, 3166, 3295, 3545, 3593
Zero-point energy: 205.4 kcal/mol
Entropy at 298.15 K (vibrations below 60 cm^-1 counted as 60): 556.3 J/(mol K)
Rotational constants (GHz): 0.658, 0.386, 0.298